Enthalpies of isomers (computed, gas phase, 298.15 K)

C13H18NO3P (±1.2 kJ/mol):

| isomer | relative enthalpy (kJ/mol) |
| --- | --- |
| CP(C)[C@H]1CCN[C@@H](C(=O)Oc2ccccc2)O1 | 0 |
| CP(C)[C@H]1CCN[C@H](C(=O)Oc2ccccc2)O1 | 7 |

C9H14O2Si (±0.9 kJ/mol):

| isomer | relative enthalpy (kJ/mol) |
| --- | --- |
| O[C@H]([SiH3])[C@H](O)Cc1ccccc1 | 0 |
| O[C@@H](Cc1ccccc1)[C@H](O)[SiH3] | 0 |

C7H10O (±0.8 kJ/mol):

| isomer | relative enthalpy (kJ/mol) |
| --- | --- |
| C=C/C=C(\O)CC=C | 0 |
| C=C/C=C(/O)CC=C | 6 |

C6H16O2SSi (±1.9 kJ/mol):

| isomer | relative enthalpy (kJ/mol) |
| --- | --- |
| CSCC(O)(O)[Si](C)(C)C | 0 |
| C[S@](=O)[C@@H](O)C[Si](C)(C)C | 55 |
| C[S@](=O)[SiH2]OCC(C)(C)C | 62 |
| CC(C)(C)[SiH2]CS(C)(=O)=O | 99 |